## Bond dissociation enthalpies (computed, gas phase, 298.15 K, ±0.5 kcal/mol)

### O=CCC=CCC=O

| bond | radicals formed | bond dissociation enthalpy (kcal/mol) |
| --- | --- | --- |
| C-H | O=CC[C]=CCC=O + hydrogen atom ([H]) | 109.5 |
| C-C | [CH2]C=O + [CH]=CCC=O | 94.0 |
| C-H | O=[C]CC=CCC=O + hydrogen atom ([H]) | 89.2 |
| C-H | O=C[CH]C=CCC=O + hydrogen atom ([H]) | 79.7 |
| C-C | formyl radical ([CH]=O) + [CH2]C=CCC=O | 68.8 |

### O=CCC=CCS

| bond | radicals formed | bond dissociation enthalpy (kcal/mol) |
| --- | --- | --- |
| C-H | O=CC[C]=CCS + hydrogen atom ([H]) | 109.6 |
| C-H | O=CCC=[C]CS + hydrogen atom ([H]) | 108.8 |
| C-C | [CH]=CCC=O + [CH2]S | 95.5 |
| C-C | [CH2]C=O + [CH]=CCS | 94.1 |
| C-H | O=[C]CC=CCS + hydrogen atom ([H]) | 89.2 |
| S-H | O=CCC=CC[S] + hydrogen atom ([H]) | 87.7 |
| C-H | O=CCC=C[CH]S + hydrogen atom ([H]) | 83.0 |
| C-H | O=C[CH]C=CCS + hydrogen atom ([H]) | 79.4 |
| C-C | formyl radical ([CH]=O) + [CH2]C=CCS | 68.3 |
| C-S | [CH2]C=CCC=O + sulfanyl radical ([SH]) | 60.7 |

### O=CCC=CC[N+](=O)[O-]

| bond | radicals formed | bond dissociation enthalpy (kcal/mol) |
| --- | --- | --- |
| C-H | O=CCC=[C]C[N+](=O)[O-] + hydrogen atom ([H]) | 111.4 |
| C-H | O=CC[C]=CC[N+](=O)[O-] + hydrogen atom ([H]) | 109.2 |
| C-C | [CH]=CCC=O + [CH2][N+](=O)[O-] | 101.1 |
| C-C | [CH2]C=O + [CH]=CC[N+](=O)[O-] | 94.6 |
| C-H | O=[C]CC=CC[N+](=O)[O-] + hydrogen atom ([H]) | 89.6 |
| C-H | O=CCC=C[CH][N+](=O)[O-] + hydrogen atom ([H]) | 83.8 |
| C-H | O=C[CH]C=CC[N+](=O)[O-] + hydrogen atom ([H]) | 80.8 |
| C-C | formyl radical ([CH]=O) + [CH2]C=CC[N+](=O)[O-] | 68.5 |
| C-N | [CH2]C=CCC=O + O=[N+][O-] | 46.3 |

### O=NOCC=CCBr

| bond | radicals formed | bond dissociation enthalpy (kcal/mol) |
| --- | --- | --- |
| C-H | O=NOC[C]=CCBr + hydrogen atom ([H]) | 110.3 |
| C-H | O=NOCC=[C]CBr + hydrogen atom ([H]) | 108.0 |
| C-C | [CH]=CCON=O + [CH2]Br | 101.5 |
| C-C | [CH2]ON=O + [CH]=CCBr | 98.9 |
| C-H | O=NOCC=C[CH]Br + hydrogen atom ([H]) | 85.7 |
| C-H | O=NO[CH]C=CCBr + hydrogen atom ([H]) | 81.2 |
| C-Br | [CH2]C=CCON=O + bromine atom ([Br]) | 56.1 |
| C-O | [O]N=O + [CH2]C=CCBr | 43.3 |
| N-O | [N]=O + [O]CC=CCBr | 41.6 |